**Conformers of NC[C@@H](CC1CCC1)Oc1ccccc1, calculated (gas phase, atoms numbered as in the SMILES, hydrogens last, ±0.004 eV)**

| conformer | shape | ΔE (eV) |
| --- | --- | --- |
| 1 | H16-N1-C2-C3 -177°; N1-C2-C3-C4 178°; C2-C3-C4-C5 -179°; C3-C4-C5-C6 168°; C2-C3-O9-C10 125° | 0.000 |
| 2 | H16-N1-C2-C3 -62°; N1-C2-C3-C4 -57°; C2-C3-C4-C5 -69°; C3-C4-C5-C6 -169°; C2-C3-O9-C10 159° | 0.035 |
| 3 | H16-N1-C2-C3 -167°; N1-C2-C3-C4 73°; C2-C3-C4-C5 -172°; C3-C4-C5-C6 171°; C2-C3-O9-C10 81° | 0.049 |
| 4 | H16-N1-C2-C3 -177°; N1-C2-C3-C4 179°; C2-C3-C4-C5 -177°; C3-C4-C5-C6 173°; C2-C3-O9-C10 122° | 0.052 |
| 5 | H16-N1-C2-C3 55°; N1-C2-C3-C4 -180°; C2-C3-C4-C5 -179°; C3-C4-C5-C6 180°; C2-C3-O9-C10 126° | 0.056 |